# Calculated reaction energies (isolated molecules, 298.15 K, ±0.03 eV)

{"reaction": "C=Cc1cncc(F)c1 + Br (hydrogen bromide) = CC(Br)c1cncc(F)c1", "reaction_enthalpy_ev": -0.689}